Conformers of C[C@H](Cl)[C@H]1C[C@H](Cl)[C@@H](NN)[C@H](B(O)O)SCN1 (computed, gas phase, atoms numbered as in the SMILES, hydrogens last, machine-learned potential, ±0.004 eV):

conformer	shape	ΔE (eV)
1	C1-C2-C4-C5 173°; C6-C8-N9-N10 -68°; C8-N9-N10-H28 87°; C8-C11-B12-O13 43°; C11-B12-O13-H31 -3°	0.000
2	C1-C2-C4-C5 -73°; C6-C8-N9-N10 50°; C8-N9-N10-H28 -96°; C8-C11-B12-O13 -54°; C11-B12-O13-H31 -179°	0.115
3	C1-C2-C4-C5 63°; C6-C8-N9-N10 69°; C8-N9-N10-H28 -147°; C8-C11-B12-O13 135°; C11-B12-O13-H31 174°	0.193
4	C1-C2-C4-C5 177°; C6-C8-N9-N10 -98°; C8-N9-N10-H28 89°; C8-C11-B12-O13 -53°; C11-B12-O13-H31 -178°	0.212
5	C1-C2-C4-C5 -64°; C6-C8-N9-N10 67°; C8-N9-N10-H28 93°; C8-C11-B12-O13 -50°; C11-B12-O13-H31 -176°	0.275